Computed positions (bohr), relaxed molecules. Atoms in the order of the SMILES, hydrogens last

**COc1cc(-c2ccccc2)n[nH]1**

Bonds of each atom but hydrogen, with their lengths:
C1: O2 2.685, H14 2.061, H15 2.049, H16 2.060
O2: C1 2.685, C3 2.532
C3: O2 2.532, C4 2.598, N13 2.545
C4: C3 2.598, C5 2.686, H17 2.029
C5: C4 2.686, C6 2.773, N12 2.513
C6: C5 2.773, C7 2.638, C11 2.641
C7: C6 2.638, C8 2.627, H18 2.043
C8: C7 2.627, C9 2.626, H19 2.043
C9: C8 2.626, C10 2.631, H20 2.042
C10: C9 2.631, C11 2.622, H21 2.043
C11: C6 2.641, C10 2.622, H22 2.041
N12: C5 2.513, N13 2.556
N13: C3 2.545, N12 2.556, H23 1.895

Aromatic bonds: C3:C4, C3:N13, C4:C5, C5:N12, C6:C7, C6:C11, C7:C8, C8:C9, C9:C10, C10:C11, N12:N13

Angles: C1–O2–C3 114°, O2–C3–C4 134°, O2–C3–N13 119°, C4–C3–N13 107°, C3–C4–C5 104°, C4–C5–C6 128°, C4–C5–N12 112°, C6–C5–N12 120°, C5–C6–C7 121°, C5–C6–C11 120°, C7–C6–C11 119°, C6–C7–C8 121°, C7–C8–C9 120°, C8–C9–C10 120°, C9–C10–C11 120°, C6–C11–C10 120°, C5–N12–N13 105°, C3–N13–N12 113°

{"atoms": ["C", "O", "C", "C", "C", "C", "C", "C", "C", "C", "C", "N", "N", "H", "H", "H", "H", "H", "H", "H", "H", "H", "H"],
 "positions": [[1.457, 7.301, -2.932], [-0.903, 6.132, -3.452], [-1.149, 3.831, -2.424], [0.395, 2.324, -0.976], [-1.072, 0.114, -0.554], [-0.372, -2.149, 0.887], [1.986, -2.328, 2.056], [2.643, -4.475, 3.42], [0.951, -6.472, 3.634], [-1.404, -6.306, 2.473], [-2.064, -4.165, 1.111], [-3.324, 0.271, -1.658], [-3.325, 2.563, -2.79], [1.71, 7.541, -0.901], [1.402, 9.132, -3.85], [3.005, 6.177, -3.695], [2.272, 2.74, -0.328], [3.319, -0.788, 1.901], [4.477, -4.586, 4.314], [1.461, -8.14, 4.695], [-2.732, -7.85, 2.632], [-3.888, -4.023, 0.207], [-4.838, 3.148, -3.769]]}

**C#CCCO[P@@](=O)(O)OC**

Bonds of each atom but hydrogen, with their lengths:
C1: C2 2.279, H11 2.007
C2: C1 2.279, C3 2.763
C3: C2 2.763, C4 2.877, H12 2.060, H13 2.062
C4: C3 2.877, O5 2.703, H14 2.057, H15 2.054
O5: C4 2.703, P6 2.979
P6: O5 2.979, O7 2.753, O8 2.993, O9 2.957
O7: P6 2.753
O8: P6 2.993, H16 1.824
O9: P6 2.957, C10 2.712
C10: O9 2.712, H17 2.047, H18 2.054, H19 2.058

Double bond: P6=O7
Triple bond: C1#C2

Angles: C1–C2–C3 179°, C2–C3–C4 113°, C3–C4–O5 110°, C4–O5–P6 120°, O5–P6–O7 115°, O5–P6–O8 106°, O5–P6–O9 100°, O7–P6–O8 115°, O7–P6–O9 118°, O8–P6–O9 101°, P6–O9–C10 118°

{"atoms": ["C", "C", "C", "C", "O", "P", "O", "O", "O", "C", "H", "H", "H", "H", "H", "H", "H", "H", "H"],
 "positions": [[0.454, 5.446, 1.862], [-0.89, 4.689, 0.184], [-2.474, 3.778, -1.889], [-1.489, 1.354, -3.085], [-1.687, -0.696, -1.334], [0.702, -1.585, 0.208], [3.122, -0.794, -0.84], [0.22, -0.734, 3.037], [0.15, -4.485, 0.372], [1.918, -6.029, 1.73], [1.648, 6.164, 3.306], [-4.392, 3.465, -1.206], [-2.563, 5.232, -3.348], [0.466, 1.561, -3.689], [-2.667, 0.853, -4.691], [0.479, 1.063, 3.214], [1.35, -7.97, 1.413], [3.82, -5.719, 1.02], [1.831, -5.59, 3.739]]}

**C=C(C)c1ccc(OC(C)=O)cc1**

Bonds of each atom but hydrogen, with their lengths:
C1: C2 2.532, H14 2.042, H15 2.040
C2: C1 2.532, C3 2.839, C4 2.798
C3: C2 2.839, H16 2.060, H17 2.055, H18 2.061
C4: C2 2.798, C5 2.641, C13 2.644
C5: C4 2.641, C6 2.625, H19 2.041
C6: C5 2.625, C7 2.618, H20 2.039
C7: C6 2.618, O8 2.630, C12 2.618
O8: C7 2.630, C9 2.575
C9: O8 2.575, C10 2.832, O11 2.263
C10: C9 2.832, H21 2.048, H22 2.055, H23 2.057
O11: C9 2.263
C12: C7 2.618, C13 2.620, H24 2.042
C13: C4 2.644, C12 2.620, H25 2.040

Double bonds: C1=C2, C9=O11
Aromatic bonds: C4:C5, C4:C13, C5:C6, C6:C7, C7:C12, C12:C13

Angles: C1–C2–C3 121°, C1–C2–C4 122°, C3–C2–C4 118°, C2–C4–C5 121°, C2–C4–C13 121°, C5–C4–C13 118°, C4–C5–C6 121°, C5–C6–C7 119°, C6–C7–O8 122°, C6–C7–C12 121°, O8–C7–C12 117°, C7–O8–C9 118°, O8–C9–C10 110°, O8–C9–O11 124°, C10–C9–O11 126°, C7–C12–C13 119°, C4–C13–C12 121°

{"atoms": ["C", "C", "C", "C", "C", "C", "C", "O", "C", "C", "O", "C", "C", "H", "H", "H", "H", "H", "H", "H", "H", "H", "H", "H", "H"],
 "positions": [[2.406, 5.401, 4.418], [0.606, 4.819, 2.735], [-1.362, 6.725, 1.991], [0.467, 2.284, 1.558], [-1.846, 1.27, 0.786], [-2.006, -1.123, -0.282], [0.188, -2.511, -0.618], [0.131, -4.967, -1.557], [-0.893, -5.355, -3.888], [-0.795, -8.112, -4.529], [-1.729, -3.708, -5.195], [2.516, -1.546, 0.092], [2.646, 0.837, 1.173], [2.507, 7.271, 5.231], [3.783, 4.031, 5.042], [-3.235, 6.157, 2.633], [-0.942, 8.557, 2.821], [-1.456, 6.925, -0.058], [-3.565, 2.341, 1.04], [-3.805, -1.89, -0.859], [-1.606, -8.408, -6.386], [-1.833, -9.183, -3.116], [1.157, -8.76, -4.492], [4.198, -2.662, -0.219], [4.467, 1.607, 1.677]]}

**Cc1ccc(COC(=O)/C=C/Cl)cc1**

Bonds of each atom but hydrogen, with their lengths:
C1: C2 2.839, H15 2.061, H16 2.056, H17 2.059
C2: C1 2.839, C3 2.635, C14 2.634
C3: C2 2.635, C4 2.627, H18 2.046
C4: C3 2.627, C5 2.634, H19 2.043
C5: C4 2.634, C6 2.831, C13 2.634
C6: C5 2.831, O7 2.737, H20 2.052, H21 2.054
O7: C6 2.737, C8 2.535
C8: O7 2.535, O9 2.281, C10 2.793
O9: C8 2.281
C10: C8 2.793, C11 2.514, H22 2.040
C11: C10 2.514, Cl12 3.238, H23 2.040
Cl12: C11 3.238
C13: C5 2.634, C14 2.624, H24 2.046
C14: C2 2.634, C13 2.624, H25 2.046

Double bonds: C8=O9, C10=C11
Aromatic bonds: C2:C3, C2:C14, C3:C4, C4:C5, C5:C13, C13:C14

Angles: C1–C2–C3 121°, C1–C2–C14 121°, C3–C2–C14 118°, C2–C3–C4 121°, C3–C4–C5 120°, C4–C5–C6 121°, C4–C5–C13 119°, C6–C5–C13 120°, C5–C6–O7 111°, C6–O7–C8 116°, O7–C8–O9 125°, O7–C8–C10 110°, O9–C8–C10 125°, C8–C10–C11 119°, C10–C11–Cl12 123°, C5–C13–C14 121°, C2–C14–C13 121°

{"atoms": ["C", "C", "C", "C", "C", "C", "O", "C", "O", "C", "C", "Cl", "C", "C", "H", "H", "H", "H", "H", "H", "H", "H", "H", "H", "H"],
 "positions": [[-2.518, 6.109, 4.325], [-1.334, 3.68, 3.454], [0.813, 3.697, 1.927], [1.886, 1.457, 1.072], [0.832, -0.862, 1.742], [1.946, -3.293, 0.812], [0.668, -4.172, -1.443], [1.538, -3.232, -3.631], [3.304, -1.8, -3.813], [0.038, -4.221, -5.77], [0.646, -3.504, -8.102], [-0.952, -4.526, -10.726], [-1.307, -0.89, 3.278], [-2.375, 1.354, 4.121], [-3.873, 6.8, 2.934], [-1.098, 7.572, 4.59], [-3.521, 5.85, 6.104], [1.657, 5.485, 1.401], [3.537, 1.498, -0.13], [3.947, -3.097, 0.401], [1.649, -4.807, 2.168], [-1.507, -5.495, -5.382], [2.19, -2.224, -8.477], [-2.135, -2.68, 3.821], [-4.029, 1.297, 5.324]]}

**N#Cc1ccc(CN(C=O)CC(=O)O)cc1**

Bonds of each atom but hydrogen, with their lengths:
N1: C2 2.188
C2: N1 2.188, C3 2.711
C3: C2 2.711, C4 2.635, C16 2.639
C4: C3 2.635, C5 2.625, H17 2.041
C5: C4 2.625, C6 2.632, H18 2.045
C6: C5 2.632, C7 2.853, C15 2.637
C7: C6 2.853, N8 2.735, H19 2.061, H20 2.062
N8: C7 2.735, C9 2.574, C11 2.716
C9: N8 2.574, O10 2.288, H21 2.078
O10: C9 2.288
C11: N8 2.716, C12 2.860, H22 2.062, H23 2.057
C12: C11 2.860, O13 2.269, O14 2.537
O13: C12 2.269
O14: C12 2.537, H24 1.827
C15: C6 2.637, C16 2.619, H25 2.045
C16: C3 2.639, C15 2.619, H26 2.041

Double bonds: C9=O10, C12=O13
Triple bond: N1#C2
Aromatic bonds: C3:C4, C3:C16, C4:C5, C5:C6, C6:C15, C15:C16

Angles: N1–C2–C3 180°, C2–C3–C4 120°, C2–C3–C16 120°, C4–C3–C16 120°, C3–C4–C5 119°, C4–C5–C6 121°, C5–C6–C7 120°, C5–C6–C15 119°, C7–C6–C15 121°, C6–C7–N8 112°, C7–N8–C9 122°, C7–N8–C11 119°, C9–N8–C11 118°, N8–C9–O10 125°, N8–C11–C12 112°, C11–C12–O13 126°, C11–C12–O14 111°, O13–C12–O14 124°, C6–C15–C16 121°, C3–C16–C15 120°

{"atoms": ["N", "C", "C", "C", "C", "C", "C", "N", "C", "O", "C", "C", "O", "O", "C", "C", "H", "H", "H", "H", "H", "H", "H", "H", "H", "H"],
 "positions": [[4.161, -3.9, 9.451], [3.584, -2.89, 7.598], [2.866, -1.64, 5.302], [4.279, -2.008, 3.108], [3.566, -0.794, 0.893], [1.463, 0.787, 0.841], [0.732, 2.127, -1.569], [-1.946, 1.944, -2.095], [-3.383, 4.036, -2.524], [-5.568, 3.996, -3.203], [-3.006, -0.492, -2.66], [-2.287, -1.4, -5.275], [-0.937, -0.301, -6.73], [-3.345, -3.655, -5.756], [0.058, 1.133, 3.045], [0.746, -0.068, 5.268], [5.908, -3.237, 3.146], [4.651, -1.089, -0.815], [1.811, 1.371, -3.154], [1.19, 4.132, -1.419], [-2.348, 5.797, -2.143], [-2.377, -1.892, -1.283], [-5.056, -0.361, -2.561], [-2.83, -4.131, -7.443], [-1.597, 2.333, 3.01], [-0.339, 0.201, 6.976]]}

**CSCC(=O)CCN**

Bonds of each atom but hydrogen, with their lengths:
C1: S2 3.405, H9 2.057, H10 2.055, H11 2.053
S2: C1 3.405, C3 3.422
C3: S2 3.422, C4 2.853, H12 2.057, H13 2.056
C4: C3 2.853, O5 2.297, C6 2.852
O5: C4 2.297
C6: C4 2.852, C7 2.865, H14 2.066, H15 2.064
C7: C6 2.865, N8 2.760, H16 2.069, H17 2.059
N8: C7 2.760, H18 1.912, H19 1.910

Double bond: C4=O5

Angles: C1–S2–C3 100°, S2–C3–C4 109°, C3–C4–O5 120°, C3–C4–C6 117°, O5–C4–C6 123°, C4–C6–C7 113°, C6–C7–N8 110°

{"atoms": ["C", "S", "C", "C", "O", "C", "C", "N", "H", "H", "H", "H", "H", "H", "H", "H", "H", "H", "H"],
 "positions": [[-0.793, -0.323, -5.731], [-3.261, -1.262, -3.581], [-2.976, 1.24, -1.264], [-0.515, 0.92, 0.143], [1.363, 2.059, -0.53], [-0.505, -0.933, 2.311], [2.097, -1.348, 3.437], [2.955, 0.941, 4.719], [-1.23, 1.499, -6.579], [-0.731, -1.759, -7.2], [1.025, -0.232, -4.782], [-4.595, 1.03, -0.012], [-3.028, 3.072, -2.195], [-1.786, -0.203, 3.758], [-1.316, -2.7, 1.619], [3.378, -1.985, 1.943], [1.973, -2.856, 4.833], [3.392, 2.257, 3.403], [4.554, 0.584, 5.701]]}

**O/C=C\COO**

Bonds of each atom but hydrogen, with their lengths:
O1: C2 2.555, H7 1.826
C2: O1 2.555, C3 2.530, H8 2.041
C3: C2 2.530, C4 2.821, H9 2.040
C4: C3 2.821, O5 2.703, H10 2.059, H11 2.065
O5: C4 2.703, O6 2.742
O6: O5 2.742, H12 1.825

Double bond: C2=C3

Angles: O1–C2–C3 126°, C2–C3–C4 124°, C3–C4–O5 115°, C4–O5–O6 106°

{"atoms": ["O", "C", "C", "C", "O", "O", "H", "H", "H", "H", "H", "H"],
 "positions": [[0.074, 2.218, -2.903], [-1.726, 0.581, -2.123], [-1.453, -1.229, -0.376], [1.0, -1.821, 0.886], [1.512, -0.348, 3.094], [1.888, 2.22, 2.209], [1.409, 2.23, -1.657], [-3.492, 0.871, -3.105], [-3.101, -2.336, 0.093], [1.006, -3.746, 1.616], [2.593, -1.613, -0.411], [0.292, 2.971, 2.679]]}

**C1CCC([C@@H]2CO2)C1**

Bonds of each atom but hydrogen, with their lengths:
C1: C2 2.893, C8 2.879, H9 2.058, H10 2.066
C2: C1 2.893, C3 2.918, H11 2.057, H12 2.062
C3: C2 2.918, C4 2.917, H13 2.058, H14 2.058
C4: C3 2.917, C5 2.841, C8 2.898, H15 2.069
C5: C4 2.841, C6 2.759, O7 2.702, H16 2.053
C6: C5 2.759, O7 2.706, H17 2.045, H18 2.046
O7: C5 2.702, C6 2.706
C8: C1 2.879, C4 2.898, H19 2.058, H20 2.066

Angles: C2–C1–C8 103°, C1–C2–C3 105°, C2–C3–C4 106°, C3–C4–C5 115°, C3–C4–C8 105°, C5–C4–C8 113°, C4–C5–C6 123°, C4–C5–O7 117°, C6–C5–O7 59°, C5–C6–O7 59°, C5–O7–C6 61°, C1–C8–C4 103°

{"atoms": ["C", "C", "C", "C", "C", "C", "O", "C", "H", "H", "H", "H", "H", "H", "H", "H", "H", "H", "H", "H"],
 "positions": [[-2.636, 2.279, 2.019], [-3.68, 0.368, 0.115], [-1.415, -0.343, -1.582], [0.947, 0.753, -0.268], [3.246, -0.915, -0.313], [3.733, -2.773, -2.293], [2.862, -3.55, 0.148], [0.065, 1.369, 2.423], [-3.742, 2.376, 3.752], [-2.606, 4.169, 1.185], [-5.274, 1.101, -0.958], [-4.342, -1.303, 1.126], [-1.256, -2.388, -1.745], [-1.616, 0.424, -3.481], [1.474, 2.531, -1.185], [4.878, -0.16, 0.677], [5.655, -3.316, -2.732], [2.368, -3.005, -3.8], [1.275, 2.745, 3.36], [0.063, -0.362, 3.551]]}